# Bond strengths, computed (isolated molecules, 298.15 K, machine-learned potential, ±0.02 eV)

## Brc1ccc(-c2ccccc2)cn1

bond	radicals formed	bond dissociation enthalpy (eV)
C-Br	bromine atom, [Br] + [c]1ccc(-c2ccccc2)cn1	3.379
C-H	Brc1ccc(-c2ccccc2)[c]n1 + hydrogen atom, [H]	4.672
C-H	Brc1c[c]c(-c2ccccc2)cn1 + hydrogen atom, [H]	4.874
C-H	Brc1ccc(-c2[c]cccc2)cn1 + hydrogen atom, [H]	4.887
C-H	Brc1ccc(-c2c[c]ccc2)cn1 + hydrogen atom, [H]	4.895
C-H	Brc1ccc(-c2cc[c]cc2)cn1 + hydrogen atom, [H]	4.906
C-H	Brc1[c]cc(-c2ccccc2)cn1 + hydrogen atom, [H]	4.950
C-C	Brc1cc[c]cn1 + phenyl radical, [c]1ccccc1	5.175

## CC(C)(C)c1ccc([N+](=O)[O-])s1

bond	radicals formed	bond dissociation enthalpy (eV)
C-C	methyl radical, [CH3] + C[C](C)c1ccc([N+](=O)[O-])s1	3.081
C-N	CC(C)(C)c1cc[c]s1 + O=[N+][O-]	3.263
C-H	[CH2]C(C)(C)c1ccc([N+](=O)[O-])s1 + hydrogen atom, [H]	4.455
C-C	tert-butyl radical, C[C](C)C + O=[N+]([O-])c1cc[c]s1	4.591
C-H	CC(C)(C)c1[c]cc([N+](=O)[O-])s1 + hydrogen atom, [H]	4.998
C-H	CC(C)(C)c1c[c]c([N+](=O)[O-])s1 + hydrogen atom, [H]	5.119

## COC(=O)c1ccc(CN)cn1

bond	radicals formed	bond dissociation enthalpy (eV)
C-N	[CH2]c1ccc(C(=O)OC)nc1 + amino radical, [NH2]	3.159
C-H	COC(=O)c1ccc([CH]N)cn1 + hydrogen atom, [H]	3.391
C-O	methyl radical, [CH3] + NCc1ccc(C([O])=O)nc1	3.778
C-C	COC(=O)c1cc[c]cn1 + [CH2]N	4.186
C-H	[CH2]OC(=O)c1ccc(CN)cn1 + hydrogen atom, [H]	4.293
C-O	methoxy radical, C[O] + NCc1ccc([C]=O)nc1	4.346
N-H	COC(=O)c1ccc(C[NH])cn1 + hydrogen atom, [H]	4.347
C-C	CO[C]=O + NCc1cc[c]nc1	4.357
C-H	COC(=O)c1ccc(CN)[c]n1 + hydrogen atom, [H]	4.632
C-H	COC(=O)c1c[c]c(CN)cn1 + hydrogen atom, [H]	4.877
C-H	COC(=O)c1[c]cc(CN)cn1 + hydrogen atom, [H]	4.965

## CN(C)C1CCN(N)CC1

bond	radicals formed	bond dissociation enthalpy (eV)
N-N	CN(C)C1CC[N]CC1 + amino radical, [NH2]	2.789
C-N	methyl radical, [CH3] + C[N]C1CCN(N)CC1	3.339
C-N	C[N]C + NN1CC[CH]CC1	3.377
N-H	CN(C)C1CCN([NH])CC1 + hydrogen atom, [H]	3.536
C-H	[CH2]N(C)C1CCN(N)CC1 + hydrogen atom, [H]	3.961
C-H	CN(C)[C]1CCN(N)CC1 + hydrogen atom, [H]	3.986
C-H	CN(C)C1C[CH]N(N)CC1 + hydrogen atom, [H]	4.020
C-H	CN(C)C1[CH]CN(N)CC1 + hydrogen atom, [H]	4.335

## N#CC1CC(=O)N(Cc2ccccc2)C1

bond	radicals formed	bond dissociation enthalpy (eV)
C-N	N#CC1C[N]C(=O)C1 + benzyl radical, [CH2]c1ccccc1	3.655
C-H	N#CC1CC(=O)N([CH]c2ccccc2)C1 + hydrogen atom, [H]	3.801
C-H	N#C[C]1CC(=O)N(Cc2ccccc2)C1 + hydrogen atom, [H]	3.890
C-H	N#CC1[CH]N(Cc2ccccc2)C(=O)C1 + hydrogen atom, [H]	4.061
C-C	[CH2]N1CC(C#N)CC1=O + phenyl radical, [c]1ccccc1	4.201
C-H	N#CC1[CH]C(=O)N(Cc2ccccc2)C1 + hydrogen atom, [H]	4.236
C-H	N#CC1CC(=O)N(Cc2[c]cccc2)C1 + hydrogen atom, [H]	4.879
C-H	N#CC1CC(=O)N(Cc2c[c]ccc2)C1 + hydrogen atom, [H]	4.888
C-H	N#CC1CC(=O)N(Cc2cc[c]cc2)C1 + hydrogen atom, [H]	4.897
C-C	[C]#N + O=C1C[CH]CN1Cc1ccccc1	5.059

## NCS(=O)(=O)NCO

bond	radicals formed	bond dissociation enthalpy (eV)
C-S	[CH2]N + O=[S](=O)NCO	3.113
N-S	NC[S](=O)=O + [NH]CO	3.250
C-N	amino radical, [NH2] + [CH2]S(=O)(=O)NCO	3.919
C-H	N[CH]S(=O)(=O)NCO + hydrogen atom, [H]	3.974
C-N	[NH]S(=O)(=O)CN + [CH2]O	3.987
C-O	[CH2]NS(=O)(=O)CN + hydroxyl radical, [OH]	4.172
C-H	NCS(=O)(=O)N[CH]O + hydrogen atom, [H]	4.198
N-H	[NH]CS(=O)(=O)NCO + hydrogen atom, [H]	4.511
N-H	NCS(=O)(=O)[N]CO + hydrogen atom, [H]	4.559
O-H	NCS(=O)(=O)NC[O] + hydrogen atom, [H]	4.683

## NCC(=C=O)C(F)F

bond	radicals formed	bond dissociation enthalpy (eV)
C-N	amino radical, [NH2] + [CH2]C(=C=O)C(F)F	3.345
C-H	N[CH]C(=C=O)C(F)F + hydrogen atom, [H]	3.786
C-C	[CH2]N + O=C=[C]C(F)F	3.872
C-C	NC[C]=C=O + F[CH]F	4.094
C-H	NCC(=C=O)[C](F)F + hydrogen atom, [H]	4.205
N-H	[NH]CC(=C=O)C(F)F + hydrogen atom, [H]	4.364
C-F	NCC(=C=O)[CH]F + fluorine atom, [F]	4.909